Computed vibrations of COC[C@H]1O[C@H]1CCO, C6H12O3 (isolated molecules, harmonic)

Frequencies (harmonic, cm-1): 76, 95, 119, 148, 173, 218, 251, 304, 378, 388, 460, 528, 542, 589, 803, 827, 882, 928, 945, 982, 1012, 1072, 1112, 1124, 1137, 1156, 1184, 1189, 1231, 1234, 1274, 1299, 1313, 1344, 1385, 1393, 1429, 1470, 1480, 1491, 1503, 1508, 1515, 1519, 1532, 3014, 3017, 3021, 3051, 3070, 3083, 3100, 3121, 3129, 3142, 3149, 3698
Zero-point energy: 114.6 kcal/mol
Entropy at 298.15 K (vibrations below 60 cm^-1 counted as 60): 404.7 J/(mol K)
Rotational constants (GHz): 1.854, 1.520, 0.959